## Acidities, calculated (isolated molecules, 298.15 K, from a machine-learned potential, ±0.7 kcal/mol)

### Cc1cc(C=NO)c2c(c1)CCCC2

ion formed: atom; deprotonation enthalpy (kcal/mol)
Cc1cc(C=N[O-])c2c(c1)CCCC2: O; 353.7

### Cc1cc(C=Nc2c[nH]c(COC=O)c2C=NO)n[nH]1

Cc1cc(C=Nc2c[n-]c(COC=O)c2C=NO)n[nH]1: N; 338.8
Cc1cc(C=Nc2c[nH]c(COC=O)c2C=NO)n[n-]1: N; 341.7
Cc1cc(C=Nc2c[nH]c(COC=O)c2C=N[O-])n[nH]1: O; 356.6

### Cc1cc(CCO)c(CCO)c(Cl)c1Oc1nnc[nH]1

Cc1cc(CCO)c(CCO)c(Cl)c1Oc1nnc[n-]1: N; 328.5
Cc1cc(CCO)c(CC[O-])c(Cl)c1Oc1nnc[nH]1: O; 358.1

### Cc1cc(CCS(C)(=O)=O)c(O)nc1F

Cc1cc(CCS(C)(=O)=O)c([O-])nc1F: O; 329.4
[CH2-]S(=O)(=O)CCc1cc(C)c(F)nc1O: C; 362.7
Cc1cc(C[CH-]S(C)(=O)=O)c(O)nc1F: C; 363.2

### Cc1cc(CO)cc(C(=O)OC2SCCS2)c1F

Cc1cc(C[O-])cc(C(=O)OC2SCCS2)c1F: O; 362.5

### Cc1cc(Cc2nnn(C(C)S)n2)c(CN)cn1

Cc1cc(Cc2nnn(C(C)[S-])n2)c(CN)cn1: S; 333.0
Cc1cc(Cc2nnn(C(C)S)n2)c(C[NH-])cn1: N; 378.6

### Cc1cc(Cl)nc(C#N)c1SCC(=O)OC(O)Cl

Cc1cc(Cl)nc(C#N)c1S[CH-]C(=O)OC(O)Cl: C; 327.9